Calculated geometry (gas phase, Å, at the energy minimum)

37
C12H17N3O3S2
H 2.2431 -2.9583 0.5774
S -2.5818 -1.5098 -0.4447
H -0.2721 0.0871 2.7792
H 1.3767 3.0014 5.3045
C -1.4306 -0.1233 -0.5669
C -2.6562 -1.5556 -2.2895
C 0.2471 1.2246 0.1067
C 0.2794 1.3447 4.3984
H -1.9924 0.7783 -0.8259
O -0.6148 0.1595 0.5267
H -0.6664 -1.8024 -4.1767
H -0.3931 0.9589 5.1431
H -0.7248 -0.2376 -4.6738
C 1.6653 -3.0844 -0.3309
C 1.1797 2.3796 4.4492
N -0.4362 2.4828 0.2071
H 0.9526 -3.8980 -0.2257
N 0.3379 0.7959 3.1462
H 1.8876 0.0958 0.8519
O 0.9714 -1.8432 -0.5146
O 0.1116 -2.7144 -2.3822
H -0.2376 3.0928 -0.5699
C 1.5086 1.1117 0.9572
H 2.5582 3.1553 2.8583
C 1.7937 2.4632 3.1687
H -0.2195 2.9445 1.0832
H 2.3153 -3.2817 -1.1789
N -1.2407 -0.9707 -4.2075
H -2.0550 0.4187 -2.9372
S 0.6106 0.9179 -1.7121
H -3.6529 -1.2882 -2.6275
H -2.4247 -2.5680 -2.6079
C 1.2534 1.4709 2.3820
C -0.5421 -0.4725 -1.7586
C -1.6043 -0.5722 -2.8697
H 2.2551 1.7966 0.5563
C 0.1977 -1.8002 -1.5959

Structure: COC(=O)[C@]12S[C@](N)(Cc3ccc[nH]3)O[C@@H]1SC[C@@H]2N

40
C15H17F2N3O2S
S 1.6666 -1.2331 1.8276
H 2.3641 1.1186 1.9973
H -1.4096 1.3293 4.8799
C 0.1159 -0.2705 1.4664
N 1.8503 -1.6532 -5.4098
C 1.4067 -0.7278 -4.5018
C -0.0719 0.4923 2.7854
F -1.1177 3.6160 -1.3725
H -1.0350 1.0438 -1.3698
C -1.9342 0.5738 0.5440
H 0.7274 2.3677 -0.4781
H -2.8708 0.3449 0.0361
H 3.1323 0.3453 0.5546
C 2.3550 -2.6293 -4.6909
H -2.2584 -2.2356 -0.1906
H -0.0013 0.3897 5.4008
H 0.9416 0.1928 -4.8064
C 1.6484 -1.1528 -3.2165
H -0.9953 -1.4252 -1.1109
O -0.8566 -0.2215 3.6127
N 2.2615 -2.3804 -3.3613
H -1.7931 -1.1462 1.8064
C -1.2401 -0.7475 0.9592
H -0.5610 -2.6183 0.1059
C 0.9060 0.5488 0.4325
C 1.1180 -0.1657 -0.8468
C 2.2524 0.4097 1.1853
O 0.4300 1.5375 3.1046
C -0.9781 0.3330 4.9273
H -1.9653 3.3418 0.4064
H -1.6292 -0.3443 5.4675
H -2.1879 1.1344 1.4488
C 1.3844 -0.5791 -1.9527
C -1.1097 1.4933 -0.3709
H 2.5678 -2.9689 -2.6080
C -1.8275 2.8112 -0.5348
N 0.2157 1.8043 0.1921
F -3.0416 2.6146 -1.1096
H 2.7960 -3.5310 -5.0783
C -1.2557 -1.8127 -0.1313

Structure: COC(=O)[C@]12SC[C@]1(C#Cc1cnc[nH]1)N[C@H](C(F)F)C[C@H]2C

40
C15H17F2N3O2S
O 2.8002 -0.7966 2.0103
H -0.9120 4.0899 -2.3378
H 3.3218 0.2298 -0.6909
C 0.5100 -1.7982 -0.3329
H 2.9576 -2.3232 3.4123
C -1.5594 1.6861 -1.1845
C -1.5932 -2.9955 0.2654
C 3.4125 -1.3656 3.1734
C 2.7452 -0.6866 -0.8124
S 1.2462 1.9657 1.4203
N -3.3141 2.9945 -4.1058
H 0.9707 -2.4233 0.4398
H -1.1563 2.3510 2.0081
H -1.4886 -1.2580 -0.9306
H -2.2584 4.8240 -4.3679
C 1.4853 -0.5572 2.1412
F -2.9323 -2.8611 0.4711
C -2.4117 3.9068 -3.8267
H 3.2226 -1.4645 -0.2241
H 0.8334 0.1570 -1.1800
H -0.3664 1.1238 3.0743
H -3.7519 1.1297 -3.1428
H -2.2511 -0.6501 1.2240
O 0.8636 -0.8493 3.1284
C -2.1197 2.3426 -2.3034
C -3.1412 2.0147 -3.1635
H 0.6085 -2.3362 -1.2755
C 1.2931 -0.4703 -0.4143
C -0.9903 -1.6444 -0.0320
N -1.6637 3.5664 -2.7485
N -1.2519 -0.8019 1.1458
C -1.0302 1.1572 -0.2333
H 3.2984 -0.6954 4.0214
C -0.5504 0.4572 0.9809
C 0.9695 0.1969 0.9147
F -1.4376 -3.8226 -0.8004
H 2.7844 -0.9743 -1.8631
H -1.1618 -3.4699 1.1457
C -0.4397 1.5396 2.0756
H 4.4586 -1.4887 2.9179

Structure: COC(=O)[C@]12SC[C@]1(C#Cc1cnc[nH]1)N[C@H](C(F)F)C[C@@H]2C

40
C15H17F2N3O2S
C -0.6414 1.4768 -2.2813
N -1.4885 -0.6705 -1.5293
C 1.8584 0.8125 -0.5543
H 3.3977 -1.1381 -1.8727
C 1.3082 -1.4717 -1.3854
C 2.5597 -1.7453 -2.2101
H -0.9435 3.2667 3.4631
N -2.0220 1.9656 4.7809
H -2.4144 -0.4253 -1.2030
C 0.1692 -2.3890 -1.8082
H -2.5115 -0.5728 2.9232
F -2.2879 -1.9068 0.9386
C 2.4649 2.9162 0.2323
N -2.2498 0.3092 3.3306
C -0.5702 0.4107 -1.1675
F -0.8719 -3.5488 0.6449
C -1.1362 -2.0202 -1.1243
H -0.3165 -1.6552 0.9042
S 0.7853 0.7295 -3.1486
H -3.0377 0.1705 5.3084
H 3.5278 2.7388 0.0949
C -0.8363 0.8794 0.1939
H 1.5533 -1.6694 -0.3396
H 0.0050 -2.3056 -2.8833
H -1.9344 -2.6759 -1.4785
H 0.4397 -3.4206 -1.5838
O 2.6171 0.3143 0.2382
H 2.8433 -2.7936 -2.1220
H -1.5697 1.4463 -2.8439
H 2.2144 3.9468 0.0106
C -1.5531 1.3047 2.6754
C 0.9253 0.0054 -1.4609
H -0.4071 2.4764 -1.9313
C -1.1356 1.1445 1.3368
C -1.0764 -2.2326 0.3814
C -1.4273 2.3158 3.5986
H 2.3732 -1.5364 -3.2650
H 2.1849 2.6588 1.2508
O 1.7071 2.1309 -0.6967
C -2.5031 0.7581 4.5829

Structure: COC(=O)[C@]12SC[C@@]1(C#Cc1cnc[nH]1)N[C@H](C(F)F)C[C@H]2C